Bonds broken and formed, calculated (gas phase, 298.15 K, bond dissociation enthalpies in kJ/mol, ±2 kJ/mol):

COC(=O)C(O)OC(C)=O + chloromethane (CCl) → methyl acetate (COC(C)=O) + CC(=O)OC(O)Cl: ΔH -23.0 kJ/mol
  broken: C-C in COC(=O)C(O)OC(C)=O 369.0, C-Cl in chloromethane (CCl) 349.7
  formed: C-C in methyl acetate (COC(C)=O) 395.3, C-Cl in CC(=O)OC(O)Cl 346.4